**Calculated conformers (gas phase, atoms numbered as in the SMILES, hydrogens last, from a machine-learned potential, ±0.1 kcal/mol)**

**CC(C)(C)[C@H]1CCOC1**

| conformer | shape | energy above the lowest (kcal/mol) |
| --- | --- | --- |
| 1 | C1-C2-C5-C6 175° | 0.00 |
| 2 | C1-C2-C5-C6 66° | 0.39 |

**CC(C)(C)[C@H]1CO[C@H](C(N)=O)C1**

| conformer | shape | energy above the lowest (kcal/mol) |
| --- | --- | --- |
| 1 | C1-C2-C5-C6 -65°; O7-C8-C9-N10 4°; C8-C9-N10-H26 7° | 0.00 |
| 2 | C1-C2-C5-C6 180°; O7-C8-C9-N10 4°; C8-C9-N10-H26 174° | 1.07 |

**CC(C)(C)[C@H]1CO[C@H](Cl)C1**

| conformer | shape | energy above the lowest (kcal/mol) |
| --- | --- | --- |
| 1 | C1-C2-C5-C6 62° | 0.00 |
| 2 | C1-C2-C5-C6 -64° | 4.74 |

**CC(C)(C)[C@H]1CO[C@@H](Cl)C1**

| conformer | shape | energy above the lowest (kcal/mol) |
| --- | --- | --- |
| 1 | C1-C2-C5-C6 176° | 0.00 |
| 2 | C1-C2-C5-C6 -57° | 4.12 |

**CC(C)(C)[C@H]1CO[C@H](P(=O)(O)O)C1**

| conformer | shape | energy above the lowest (kcal/mol) |
| --- | --- | --- |
| 1 | C1-C2-C5-C6 177°; O7-C8-P9-O10 -84°; C8-P9-O11-H27 -42°; C8-P9-O12-H28 129°; hydrogen bond O11-H···O7 2.19 Å | 0.00 |
| 2 | C1-C2-C5-C6 -59°; O7-C8-P9-O10 166°; C8-P9-O11-H27 -138°; C8-P9-O12-H28 -37°; hydrogen bond O12-H···O7 2.18 Å | 0.63 |
| 3 | C1-C2-C5-C6 -62°; O7-C8-P9-O10 -143°; C8-P9-O11-H27 21°; C8-P9-O12-H28 135°; hydrogen bond O11-H···O7 1.97 Å | 1.62 |

**CC(C)(C)[C@H]1CO[C@@H](P(=O)(O)O)C1**

| conformer | shape | energy above the lowest (kcal/mol) |
| --- | --- | --- |
| 1 | C1-C2-C5-C6 64°; O7-C8-P9-O10 74°; C8-P9-O11-H27 -130°; C8-P9-O12-H28 52° | 0.00 |
| 2 | C1-C2-C5-C6 -179°; O7-C8-P9-O10 -171°; C8-P9-O11-H27 40°; C8-P9-O12-H28 140°; hydrogen bond O11-H···O7 2.25 Å | 0.43 |
| 3 | C1-C2-C5-C6 55°; O7-C8-P9-O10 162°; C8-P9-O11-H27 -37°; C8-P9-O12-H28 -141°; hydrogen bond O11-H···O7 2.16 Å | 1.05 |
| 4 | C1-C2-C5-C6 57°; O7-C8-P9-O10 -70°; C8-P9-O11-H27 -88°; C8-P9-O12-H28 146° | 1.96 |